## Deprotonation enthalpies (calculated, isolated molecules, 298.15 K, from a machine-learned potential, ±0.5 kcal/mol)

### O=[N+]([O-])OCC=CCO

ion formed,atom,deprotonation enthalpy (kcal/mol)
O=[N+]([O-])OCC=CC[O-],O,363.1

### O=[N+]([O-])CCCCl

ion formed,atom,deprotonation enthalpy (kcal/mol)
O=[N+]([O-])[CH-]CCCl,C,348.0